Electron affinities of radicals (computed, gas phase, 298.15 K, ±2 kJ/mol):

radical	anion	electron affinity (kJ/mol)
COC1=C[N]C=C1C#N	COc1c[n-]cc1C#N	268
COC1=C[N]C=C1NN	COc1c[n-]cc1NN	184
COc1c[nH]cc1[N]N	COc1c[nH]cc1[N-]N	53
COC1=C[N]N=C1C#N	COc1c[n-]nc1C#N	326